Vibrations (calculated, gas phase, harmonic):

O=C(N[C@@H]1CCO[C@@H]2CCCN[C@H]12)[C@@H]1CCNC1, C13H23N3O2

Harmonic vibrations (cm^-1): 17, 44, 53, 60, 74, 137, 161, 187, 193, 225, 230, 287, 309, 320, 327, 346, 381, 408, 473, 505, 516, 566, 598, 610, 631, 686, 728, 736, 784, 804, 839, 852, 865, 873, 889, 896, 903, 917, 934, 947, 959, 965, 982, 1005, 1014, 1029, 1040, 1051, 1080, 1099, 1121, 1127, 1128, 1144, 1152, 1160, 1184, 1189, 1207, 1216, 1224, 1244, 1256, 1270, 1280, 1295, 1307, 1313, 1323, 1337, 1345, 1354, 1362, 1368, 1373, 1375, 1389, 1393, 1400, 1405, 1415, 1423, 1480, 1483, 1488, 1493, 1496, 1498, 1501, 1509, 1514, 1515, 1542, 1710, 2969, 2989, 3023, 3028, 3034, 3040, 3040, 3042, 3046, 3057, 3065, 3075, 3085, 3092, 3098, 3102, 3112, 3114, 3114, 3129, 3490, 3494, 3611
Zero-point energy: 231.2 kcal/mol
Entropy at 298.15 K (vibrations below 60 cm^-1 counted as 60): 538.2 J/(mol K)
Rotational constants (GHz): 1.053, 0.191, 0.176

O=C(N[C@@H]1CCO[C@@H]2CCO[C@@H]2C1)[C@]12CCCS[C@@H]1CNCN2, C16H27N3O3S

Harmonic vibrations (cm^-1): 17, 25, 31, 57, 71, 89, 121, 137, 154, 175, 177, 206, 233, 238, 247, 273, 302, 308, 335, 339, 344, 364, 372, 418, 430, 447, 468, 489, 501, 545, 565, 590, 608, 625, 634, 661, 684, 751, 760, 792, 810, 822, 831, 851, 855, 873, 883, 892, 895, 926, 937, 952, 954, 964, 978, 987, 1014, 1024, 1038, 1049, 1058, 1069, 1089, 1094, 1109, 1123, 1132, 1134, 1142, 1151, 1157, 1164, 1174, 1178, 1201, 1214, 1226, 1235, 1248, 1259, 1261, 1280, 1290, 1298, 1302, 1315, 1318, 1325, 1332, 1341, 1357, 1359, 1361, 1370, 1378, 1382, 1387, 1388, 1396, 1397, 1403, 1418, 1427, 1474, 1478, 1481, 1492, 1494, 1500, 1506, 1508, 1509, 1516, 1519, 1528, 1569, 1701, 3001, 3017, 3024, 3026, 3036, 3039, 3040, 3041, 3046, 3047, 3050, 3060, 3066, 3073, 3082, 3090, 3094, 3094, 3096, 3099, 3116, 3119, 3121, 3140, 3497, 3509, 3543
Zero-point energy: 275.6 kcal/mol
Entropy at 298.15 K (vibrations below 60 cm^-1 counted as 60): 619.9 J/(mol K)
Rotational constants (GHz): 0.465, 0.132, 0.118

O=C(N[C@@H]1CCO[C@@H]2SCSC[C@@H]21)[C@H]1CCCCS1, C13H21NO2S3

Harmonic vibrations (cm^-1): 18, 24, 44, 57, 75, 104, 123, 167, 180, 204, 210, 229, 244, 279, 300, 304, 327, 341, 360, 378, 379, 391, 412, 467, 489, 503, 549, 588, 617, 668, 684, 694, 745, 762, 777, 792, 825, 831, 834, 852, 864, 895, 903, 922, 932, 950, 980, 996, 1008, 1023, 1049, 1057, 1087, 1104, 1116, 1125, 1141, 1147, 1161, 1183, 1190, 1202, 1216, 1222, 1230, 1249, 1266, 1272, 1279, 1290, 1299, 1318, 1330, 1337, 1344, 1359, 1367, 1379, 1392, 1395, 1407, 1410, 1420, 1458, 1469, 1481, 1485, 1487, 1491, 1499, 1508, 1546, 1737, 2993, 2997, 3011, 3017, 3032, 3032, 3040, 3040, 3051, 3062, 3068, 3073, 3079, 3085, 3090, 3103, 3109, 3119, 3122, 3130, 3602
Zero-point energy: 211.1 kcal/mol
Entropy at 298.15 K (vibrations below 60 cm^-1 counted as 60): 583.4 J/(mol K)
Rotational constants (GHz): 0.602, 0.136, 0.123

O=C(N[C@@H]1CCO[C@@H]2SCSC[C@H]21)[C@@H]1CCCCS1, C13H21NO2S3

Harmonic vibrations (cm^-1): 25, 28, 44, 72, 94, 96, 109, 136, 182, 201, 213, 234, 265, 286, 296, 324, 338, 353, 356, 370, 382, 429, 449, 481, 503, 532, 540, 563, 616, 650, 682, 684, 734, 751, 776, 786, 793, 806, 818, 837, 846, 881, 897, 927, 951, 960, 981, 992, 1020, 1050, 1065, 1077, 1090, 1112, 1118, 1132, 1139, 1155, 1159, 1173, 1178, 1198, 1218, 1223, 1236, 1254, 1263, 1271, 1283, 1296, 1300, 1303, 1328, 1335, 1339, 1360, 1374, 1378, 1389, 1391, 1396, 1411, 1416, 1436, 1463, 1471, 1476, 1488, 1490, 1501, 1524, 1551, 1724, 3024, 3029, 3030, 3032, 3036, 3037, 3040, 3048, 3049, 3056, 3058, 3078, 3079, 3087, 3102, 3107, 3113, 3115, 3129, 3131, 3567
Zero-point energy: 211.2 kcal/mol
Entropy at 298.15 K (vibrations below 60 cm^-1 counted as 60): 579.5 J/(mol K)
Rotational constants (GHz): 0.494, 0.180, 0.152

O=C(NC1CCOCC1)N[C@@H]1CCN[C@@H]2CCC[C@@H]21, C14H25N3O2

Harmonic vibrations (cm^-1): 21, 29, 48, 67, 78, 88, 106, 136, 166, 198, 204, 227, 252, 289, 298, 337, 344, 371, 397, 422, 432, 447, 504, 515, 534, 586, 610, 652, 678, 688, 764, 783, 796, 818, 826, 847, 850, 883, 898, 912, 912, 930, 950, 965, 966, 986, 1013, 1027, 1039, 1042, 1052, 1066, 1084, 1115, 1134, 1137, 1156, 1158, 1171, 1182, 1198, 1204, 1213, 1222, 1235, 1242, 1255, 1263, 1277, 1283, 1296, 1311, 1312, 1321, 1331, 1333, 1342, 1345, 1348, 1366, 1378, 1379, 1391, 1399, 1406, 1416, 1418, 1424, 1475, 1485, 1491, 1492, 1498, 1500, 1501, 1510, 1516, 1518, 1527, 1550, 1754, 2936, 2958, 2997, 3009, 3027, 3033, 3039, 3046, 3051, 3052, 3054, 3069, 3072, 3086, 3087, 3088, 3092, 3096, 3101, 3116, 3122, 3124, 3526, 3592, 3614
Zero-point energy: 248.6 kcal/mol
Entropy at 298.15 K (vibrations below 60 cm^-1 counted as 60): 571.1 J/(mol K)
Rotational constants (GHz): 0.943, 0.151, 0.141